# Geometry, calculated (gas phase, Å, at the energy minimum)

## COCOC(=S)CC(=O)O, C5H8O4S

Rotational constants (GHz): 1.361, 0.797, 0.558

18
C5H8O4S
S -2.600 -1.058 0.277
C -1.089 1.458 0.770
C 0.851 -1.942 -0.786
H 1.193 1.772 -0.487
H 1.255 3.503 -0.075
C -0.023 -2.045 0.442
H 2.199 -2.885 -1.668
H -0.551 -2.994 0.418
O -0.189 2.477 0.898
C -0.995 -0.904 0.519
H -1.638 1.482 -0.175
H -1.770 1.477 1.616
O -0.349 0.215 0.801
C 0.601 2.661 -0.272
O 1.672 -3.006 -0.867
H 0.631 -2.038 1.315
H -0.038 2.883 -1.129
O 0.839 -1.056 -1.595

## FCN1CCN=N1, C3H6FN3

Rotational constants (GHz): 5.927, 2.074, 1.829

13
C3H6FN3
H 0.103 -0.491 -1.730
F 0.297 -1.821 1.569
H 1.867 -0.575 1.732
C 1.240 -0.998 0.954
N -0.790 1.693 0.515
H -0.663 1.791 -1.560
H -1.031 -1.039 -0.467
C -0.371 -0.232 -0.789
N 0.145 1.080 1.049
H -2.157 1.054 -0.961
C -1.083 1.111 -0.819
H 1.808 -1.629 0.274
N 0.635 0.055 0.235

## CC(C)c1c(Cl)c(NN)cc2cnccc12, C12H14ClN3

Rotational constants (GHz): 0.584, 0.448, 0.269

30
C12H14ClN3
C -1.359 1.752 -0.021
C 0.606 2.413 1.724
H -3.177 -0.161 -0.475
H 4.238 -0.593 1.346
C -1.307 2.956 0.632
C 1.718 0.249 1.414
C -1.363 -0.110 -2.704
C -2.755 -1.106 -0.807
H 2.472 0.557 2.124
C -1.364 -0.959 -1.430
H -1.667 0.919 -2.532
H -3.436 -1.537 -1.541
H -1.079 -1.959 -1.745
H 1.390 2.686 2.423
C -0.315 -0.514 -0.429
H -2.051 -0.545 -3.429
C 0.663 1.134 1.112
N 3.955 -1.491 1.728
C -0.355 0.775 0.200
H -2.177 1.571 -0.696
H -2.073 3.700 0.464
H -2.718 -1.774 0.053
H 2.917 -2.615 0.429
C 1.770 -0.992 0.830
H 3.800 -1.373 2.720
Cl 0.877 -2.932 -0.795
N 2.756 -1.917 1.134
H -0.369 -0.093 -3.149
C 0.733 -1.344 -0.091
N -0.330 3.305 1.509

## C[Si](C)(C)c1ccccc1Cc1ccc(NO)nn1, C14H19N3OSi

Rotational constants (GHz): 0.539, 0.227, 0.193

38
C14H19N3OSi
H 4.405 -4.071 0.861
H 0.313 4.881 -0.524
H -0.827 1.647 -3.654
C 1.734 -2.883 1.185
N -0.425 -2.114 1.363
N 0.432 -3.123 1.189
H 0.330 4.619 1.948
C -1.014 0.187 1.764
Si -1.160 0.272 -1.588
H -1.968 -0.212 1.429
C 1.402 -0.591 1.595
C -0.334 2.863 -0.868
O 3.758 -3.974 1.564
H -2.314 -1.508 -0.271
N 2.521 -3.997 0.867
C -0.699 1.617 -0.335
C -1.660 1.129 -3.176
H -1.110 0.378 2.835
C -0.678 1.486 1.070
H -2.460 1.852 -3.013
C 0.050 3.793 1.309
H 3.359 -1.475 1.410
H 2.029 -4.840 1.137
H 1.178 -0.199 -2.259
H 1.736 0.425 1.755
C -0.308 2.571 1.866
C 0.029 -0.882 1.560
C 0.040 3.939 -0.070
C 2.290 -1.615 1.401
C -2.598 -0.785 -1.036
H 0.614 -1.423 -1.116
H -0.305 2.454 2.943
C 0.320 -0.807 -1.965
H -2.025 0.381 -3.882
H -2.969 -1.345 -1.898
H -3.423 -0.179 -0.658
H 0.085 -1.478 -2.794
H -0.348 3.005 -1.941

## O[C@H](c1c[nH]cn1)N1C[C@H]2NC[C@H](N[C@@H]3CCc4ccncc43)[C@H]21, C17H22N6O

Rotational constants (GHz): 0.365, 0.219, 0.155

46
C17H22N6O
C -0.624 -0.227 -2.322
H 2.018 3.473 2.256
C -1.118 -1.452 -1.582
C -1.110 -1.356 2.575
N -1.038 -3.459 -0.282
C 1.367 2.999 0.201
N -0.110 -2.232 2.316
H 2.950 0.900 -0.773
C -3.061 -0.319 -2.360
H 2.024 -2.011 2.257
C -2.374 -3.463 -0.279
H -3.361 0.474 -1.673
H -1.863 1.165 -3.472
C 0.733 1.658 0.638
C -2.512 -1.479 -1.576
N 1.875 2.728 -1.139
C -3.162 -2.502 -0.909
C 0.802 0.741 -0.572
H -2.841 -4.284 0.251
H -3.923 -0.588 -2.967
H -0.250 1.686 1.105
C 1.588 0.946 2.892
N -0.650 -0.160 2.866
C -1.843 0.112 -3.195
H -2.148 -1.639 2.538
N -0.411 0.866 -1.371
H -4.240 -2.576 -0.878
H -0.229 -3.150 1.918
H 1.063 1.686 3.508
H 3.394 0.323 2.880
O 2.816 0.708 3.546
C 2.055 1.276 -1.276
H 0.266 -0.442 -2.927
H 2.712 3.250 -1.354
H 0.917 -0.292 -0.246
H 2.097 0.998 -2.330
C 0.718 -0.266 2.769
N 1.871 1.442 1.564
H -0.356 1.740 -1.884
C 2.316 2.843 1.411
C -0.424 -2.461 -0.937
H 0.659 -2.488 -0.935
H 3.385 2.963 1.228
C 1.072 -1.543 2.421
H 0.749 3.893 0.207
H -1.801 -0.481 -4.109

## O[C@H](c1c[nH]cn1)N1C[C@H]2NC[C@H](N[C@@H]3CCc4ccncc43)[C@@H]21, C17H22N6O

Rotational constants (GHz): 0.344, 0.203, 0.138

46
C17H22N6O
H 2.705 -0.645 -0.248
H 0.774 0.007 -1.947
H 2.459 2.685 -0.003
H 1.910 3.068 -2.673
H 1.128 -2.199 -2.297
O -2.504 3.535 0.697
C 0.275 -3.968 2.144
C -2.873 0.330 3.012
C 2.046 -2.106 -1.711
C 1.550 -3.369 0.231
C 2.014 2.119 -0.821
H -0.134 2.974 0.098
N -2.343 -0.632 2.218
H 1.039 0.977 0.791
C 0.880 1.161 -0.271
H 3.411 -3.552 -0.809
N 0.768 -0.122 -0.945
H 0.260 -0.726 1.901
C -2.690 2.285 0.046
C 2.348 -3.459 -1.042
H -1.423 4.135 -1.415
H -0.161 -4.711 2.800
N -1.692 2.038 -0.963
C 0.506 -1.746 1.643
H 2.070 -4.312 -1.659
C -2.187 -0.088 0.964
C -0.266 2.110 -0.565
C 1.261 -2.042 0.521
H -3.654 2.309 -0.472
H 2.842 -1.765 -2.371
H -1.733 -0.617 0.145
C 1.764 -1.117 -0.566
N -0.013 -2.693 2.436
C 1.064 -4.362 1.067
H 2.803 1.525 -1.289
H -1.971 -1.521 2.522
H -0.015 1.724 -2.643
H -2.736 3.389 1.623
C 0.047 2.573 -1.952
N 1.394 3.086 -1.805
H 1.249 -5.412 0.884
H -3.082 0.169 4.054
H -1.971 3.159 -2.831
C -2.654 1.191 1.066
N -3.081 1.446 2.351
C -1.383 3.168 -1.916